## Bond lengths and angles of FC(F)(F)COC(=S)CC1CC1, calculated (gas phase, atoms numbered as in the SMILES, hydrogens last)

bond	length (Å)
F1-C2	1.332
C2-F3	1.336
C2-F4	1.333
C2-C5	1.508
C5-O6	1.415
O6-C7	1.341
C7=S8	1.626
C7-C9	1.500
C9-C10	1.512
C10-C11	1.501
C11-C12	1.505
C12-C10	1.500

angle	value (degrees)
F1-C2-F3	107.9
F1-C2-F4	107.7
F1-C2-C5	112.1
F3-C2-F4	107.9
F3-C2-C5	109.1
F4-C2-C5	112.0
C2-C5-O6	106.4
C5-O6-C7	117.6
O6-C7-S8	124.8
O6-C7-C9	109.5
S8-C7-C9	125.6
C7-C9-C10	110.6
C9-C10-C11	118.4
C9-C10-C12	118.6